## Reaction thermochemistry (calculated, gas phase, 298.15 K, ±0.02 to 0.06 eV)

| reaction | ΔH (eV) |
| --- | --- |
| NNc1cncn1CO + ClCl → NNc1cncn1C(O)Cl + Cl | -1.299 |
| NNc1cncn1CO + ClCl → NNc1cnc(Cl)n1CO + Cl | -1.195 |
| NNc1cncnc1 + O[N+](=O)[O-] → NNc1cncnc1[N+](=O)[O-] + O | -1.278 |
| NNc1cncnc1 + O[N+](=O)[O-] → NNc1cnc([N+](=O)[O-])nc1 + O | -1.110 |
| NNc1cncnc1S(=O)(=O)Nc1cccc(Sc2nnsn2)c1 + ClCl → NNc1cnc(Cl)nc1S(=O)(=O)Nc1cccc(Sc2nnsn2)c1 + Cl | -1.215 |
| NNc1cncnc1S(=O)(=O)Nc1cccc(Sc2nnsn2)c1 + O[N+](=O)[O-] → NNc1cncnc1S(=O)(=O)Nc1cc(Sc2nnsn2)cc([N+](=O)[O-])c1 + O | -1.176 |
| NNc1cnco1 + O[N+](=O)[O-] → NNc1cnc([N+](=O)[O-])o1 + O | -0.894 |
| NNc1cnco1 + ClCl → NNc1ocnc1Cl + Cl | -1.137 |